Conformers (calculated, isolated molecules, atoms numbered as in the SMILES, hydrogens last, ±0.1 kcal/mol)

C=C(C)CC#COC(C)=O:

| conformer | shape | energy above the lowest (kcal/mol) |
| --- | --- | --- |
| 1 | C1-C2-C4-C5 -122°; C6-O7-C8-C9 179° | 0.00 |
| 2 | C1-C2-C4-C5 0°; C6-O7-C8-C9 180° | 0.36 |
| 3 | C1-C2-C4-C5 121°; C6-O7-C8-C9 -180° | 0.47 |
| 4 | C1-C2-C4-C5 121°; C6-O7-C8-C9 -180° | 0.59 |
| 5 | C1-C2-C4-C5 121°; C6-O7-C8-C9 -180° | 0.64 |

CC(=O)Cc1ccc([N+](=O)[O-])[nH]1:

| conformer | shape | energy above the lowest (kcal/mol) |
| --- | --- | --- |
| 1 | C1-C2-C4-C5 154°; C2-C4-C5-C6 -149°; C7-C8-N9-O10 -1°; hydrogen bond N12-H···O3 2.13 Å | 0.00 |
| 2 | C1-C2-C4-C5 -61°; C2-C4-C5-C6 -72°; C7-C8-N9-O10 0° | 2.41 |

Oc1c(CCCn2ccnn2)ccc2ccccc12:

| conformer | shape | energy above the lowest (kcal/mol) |
| --- | --- | --- |
| 1 | H20-O1-C2-C3 -24°; C2-C3-C4-C5 106°; C3-C4-C5-C6 -67°; C4-C5-C6-N7 -71°; C5-C6-N7-C8 -96°; hydrogen bond O1-H···N11 1.88 Å | 0.00 |
| 2 | H20-O1-C2-C3 98°; C2-C3-C4-C5 -63°; C3-C4-C5-C6 -49°; C4-C5-C6-N7 75°; C5-C6-N7-C8 -130°; hydrogen bond O1-H···N11 2.14 Å | 4.05 |
| 3 | H20-O1-C2-C3 -177°; C2-C3-C4-C5 -76°; C3-C4-C5-C6 -66°; C4-C5-C6-N7 -66°; C5-C6-N7-C8 -75° | 4.52 |
| 4 | H20-O1-C2-C3 171°; C2-C3-C4-C5 69°; C3-C4-C5-C6 55°; C4-C5-C6-N7 58°; C5-C6-N7-C8 -125° | 4.86 |

CP(C)c1ccc(OCCO)nc1NN:

| conformer | shape | energy above the lowest (kcal/mol) |
| --- | --- | --- |
| 1 | C1-P2-C4-C5 40°; C6-C7-O8-C9 -167°; C7-O8-C9-C10 -82°; O8-C9-C10-O11 86°; C9-C10-O11-H28 -33°; hydrogen bond O11-H···N12 1.85 Å | 0.00 |
| 2 | C1-P2-C4-C5 37°; C6-C7-O8-C9 -180°; C7-O8-C9-C10 179°; O8-C9-C10-O11 -63°; C9-C10-O11-H28 55° | 1.07 |
| 3 | C1-P2-C4-C5 96°; C6-C7-O8-C9 178°; C7-O8-C9-C10 -85°; O8-C9-C10-O11 -59°; C9-C10-O11-H28 52° | 1.54 |
| 4 | C1-P2-C4-C5 -127°; C6-C7-O8-C9 -164°; C7-O8-C9-C10 -84°; O8-C9-C10-O11 85°; C9-C10-O11-H28 -33°; hydrogen bond O11-H···N12 1.85 Å | 2.36 |
| 5 | C1-P2-C4-C5 60°; C6-C7-O8-C9 -180°; C7-O8-C9-C10 -179°; O8-C9-C10-O11 -180°; C9-C10-O11-H28 -71° | 3.35 |

NCc1csc(F)n1:

| conformer | shape | energy above the lowest (kcal/mol) |
| --- | --- | --- |
| 1 | H9-N1-C2-C3 -57°; N1-C2-C3-C4 -121° | 0.00 |
| 2 | H9-N1-C2-C3 57°; N1-C2-C3-C4 120° | 0.90 |
| 3 | H9-N1-C2-C3 -175°; N1-C2-C3-C4 -109° | 2.55 |

CC(=O)O[C@H]1CC[C@H](CCl)C1=O:

| conformer | shape | energy above the lowest (kcal/mol) |
| --- | --- | --- |
| 1 | C1-C2-O4-C5 -178°; C2-O4-C5-C6 -72°; C7-C8-C9-Cl10 -57° | 0.00 |
| 2 | C1-C2-O4-C5 -179°; C2-O4-C5-C6 -72°; C7-C8-C9-Cl10 65° | 0.37 |
| 3 | C1-C2-O4-C5 179°; C2-O4-C5-C6 84°; C7-C8-C9-Cl10 -57° | 1.07 |
| 4 | C1-C2-O4-C5 175°; C2-O4-C5-C6 151°; C7-C8-C9-Cl10 -59° | 1.12 |
| 5 | C1-C2-O4-C5 179°; C2-O4-C5-C6 84°; C7-C8-C9-Cl10 65° | 1.35 |